Proton affinities, calculated (gas phase, 298.15 K, ±0.5 kcal/mol):

FC(F)C1NCCCS1:

ion formed: atom, proton affinity (kcal/mol)
- FC(F)C1[NH2+]CCCS1: N, 218.2
- FC(F)C1NCCC[SH+]1: S, 202.4

FC(F)C1SCNc2n[nH]nc21:

- FC(F)C1SCNc2[nH+][nH]nc21: N, 207.5
- FC(F)C1SC[NH2+]c2n[nH]nc21: N, 206.6
- FC(F)C1SCNc2n[nH][nH+]c21: N, 205.3
- FC(F)C1[SH+]CNc2n[nH]nc21: S, 194.8

FC(F)CCC#Cc1nnc(Br)[nH]1:

- FC(F)CCC#Cc1[nH]c(Br)n[nH+]1: N, 223.2
- FC(F)CCC#Cc1n[nH+]c(Br)[nH]1: N, 221.5

FC(F)CSc1cnc2c(c1)SCCC2:

- FC(F)CSc1c[nH+]c2c(c1)SCCC2: N, 227.3
- FC(F)CSc1cnc2c(c1)[SH+]CCC2: S, 198.9
- FC(F)C[SH+]c1cnc2c(c1)SCCC2: S, 195.6

FC(F)Cc1nnn[nH]1:

- FC(F)Cc1[nH]nn[nH+]1: N, 205.3
- FC(F)Cc1n[nH+]n[nH]1: N, 205.2
- FC(F)Cc1nn[nH+][nH]1: N, 190.8

FC(F)Cc1nnns1:

- FC(F)Cc1[nH+]nns1: N, 200.0
- FC(F)Cc1n[nH+]ns1: N, 199.7
- FC(F)Cc1nn[nH+]s1: N, 192.5

FC(F)N(CCl)C1CO1:

- FC(F)[NH+](CCl)C1CO1: N, 194.2

FC(F)N1CCCC1Cl:

- FC(F)[NH+]1CCCC1Cl: N, 203.9

FC(F)Nc1cnon1:

- FC(F)Nc1cno[nH+]1: N, 193.9
- FC(F)Nc1c[nH+]on1: N, 189.3
- FC(F)[NH2+]c1cnon1: N, 178.4

FC(F)OC1CCS1:

- FC(F)OC1CC[SH+]1: S, 195.5

FC(F)Oc1cnc[nH]1:

- FC(F)Oc1c[nH+]c[nH]1: N, 223.6
- FC(F)[OH+]c1cnc[nH]1: O, 160.6